**Isomers, computed (gas phase, 298.15 K, ±0.2 kcal/mol)**

C7H7ClS:

| isomer | ΔH relative to the lowest isomer listed (kcal/mol) |
| --- | --- |
| C#C[C@@H](C=C)S/C=C\Cl | 0.0 |
| C#C[C@@H](C=C)S/C=C/Cl | 1.0 |

C8H13ClO2:

| isomer | ΔH relative to the lowest isomer listed (kcal/mol) |
| --- | --- |
| COC(=O)[C@@H]1CCCC[C@H]1Cl | 0.0 |
| COC(=O)[C@@H]1CCCC[C@@H]1Cl | 0.5 |